# Heats of reaction (calculated, gas phase, 298.15 K, from a machine-learned potential, ±5 kJ/mol)

reaction: type; heat of reaction (kJ/mol); Gibbs energy of reaction (kJ/mol); log10 K
- CC(=O)NC(Cl)Oc1c(SC(O)OC(F)(F)F)oc(O)c1N(C)C + ClCl (chlorine) → CN(C)c1c(O)oc(SC(O)OC(F)(F)F)c1OC(Cl)NC(=O)CCl + Cl (hydrogen chloride): chlorination of a saturated carbon; -105.8; -110.3; 19.3
- CC(=O)NC(Cl)Oc1c(SC(O)OC(F)(F)F)oc(O)c1N(C)C + O (water) → CC(=O)O (acetic acid) + CN(C)c1c(O)oc(SC(O)OC(F)(F)F)c1OC(N)Cl: hydrolysis of the C(=O)-N bond; 5.0; -10.1; 1.8
- CC(=O)NC(Cl)Oc1c(SC(O)OC(F)(F)F)oc(O)c1N(C)C + O (water) → CC(=O)NC(O)Oc1c(SC(O)OC(F)(F)F)oc(O)c1N(C)C + Cl (hydrogen chloride): exchange of chlorine for hydroxyl; -32.3; -37.0; 6.5
- CC(=O)NC(Cl)Oc1c(SC(O)OC(F)(F)F)oc(O)c1N(C)C + ClCl (chlorine) → CC(=O)NC(Cl)Oc1c(SC(O)(Cl)OC(F)(F)F)oc(O)c1N(C)C + Cl (hydrogen chloride): chlorination of a saturated carbon; -94.0; -95.8; 16.8
- CC(=O)NC(Cl)Oc1c(SC(O)OC(F)(F)F)oc(O)c1N(C)C → CC(=O)NC(Cl)Oc1c(SC(=O)OC(F)(F)F)oc(O)c1N(C)C + [H][H] (hydrogen): loss of hydrogen from the alcohol; 31.8; -11.0; 1.9
- CC(=O)NC(Cl)Oc1c(SC(O)OC(F)(F)F)oc(O)c1N(C)C + C (methane) → CC (ethane) + CN(C)c1c(O)oc(SC(O)OC(F)(F)F)c1OC(Cl)NC=O: exchange of groups with methane; 28.5; 22.4; -3.9
- CC(=O)NC(Cl)Oc1c(SC(O)OC(F)(F)F)oc(O)c1N(C)C + OO (hydrogen peroxide) → CC(=O)NC(Cl)Oc1c(S(=O)C(O)OC(F)(F)F)oc(O)c1N(C)C + O (water): oxidation of the sulfur atom with hydrogen peroxide; -182.4; -186.3; 32.6